**Reaction thermochemistry, calculated (isolated molecules, 298.15 K, machine-learned potential, ±3 kJ/mol)**

reaction: reaction enthalpy (kJ/mol)
CC(=O)Nc1ccc(-c2ccccc2)s1 + C → CC + O=CNc1ccc(-c2ccccc2)s1: 38
N#Cc1ccc(C2CN2CN)cc1 + O[N+](=O)[O-] → N#Cc1ccc(C2CN2CN)c([N+](=O)[O-])c1 + O: -105
BrC=C=Cc1ccncc1 + Cl → ClC(C=CBr)c1ccncc1: -93
CC(=O)c1ccc(F)cc1 + ClCl → CC(=O)c1ccc(F)cc1Cl + Cl: -102
O=CCOc1cccc(S)c1 + O[N+](=O)[O-] → O=CCOc1cc(S)cc([N+](=O)[O-])c1 + O: -123
CC(C)(C)NC(CN)C(=O)O + C → CC(C)(C)NCC(=O)O + CCN: 34
SCOCOCS + ClCl → SCOC(Cl)OCS + Cl: -133
C=CC1CCCC(C)N1 + O → CC1CCCC(C(C)O)N1: -58